Conformers, computed (isolated molecules, atoms numbered as in the SMILES, hydrogens last, ±0.1 kcal/mol)

NC(=O)C(=O)C=O:

conformer: shape, relative energy (kcal/mol)
- 1: H8-N1-C2-O3 180°; N1-C2-C4-O5 0°; C2-C4-C6-O7 178°, 0.00
- 2: H8-N1-C2-O3 180°; N1-C2-C4-O5 -180°; C2-C4-C6-O7 -1°; hydrogen bond N1-H···O7 2.00 Å, 1.05
- 3: H8-N1-C2-O3 -177°; N1-C2-C4-O5 -9°; C2-C4-C6-O7 -91°, 1.13

NC(=O)C(=O)CC(=O)O:

- 1: H10-N1-C2-O3 -1°; N1-C2-C4-O5 7°; C2-C4-C6-C7 66°; C4-C6-C7-O8 20°; C6-C7-O9-H14 -179°, 0.00
- 2: H10-N1-C2-O3 178°; N1-C2-C4-O5 5°; C2-C4-C6-C7 -75°; C4-C6-C7-O8 -115°; C6-C7-O9-H14 -4°; hydrogen bond O9-H···O3 1.77 Å, 0.34